Electron affinities of radicals, calculated (gas phase, 298.15 K, from a machine-learned potential, ±2 kJ/mol)

radical	anion	electron affinity (kJ/mol)
C=CCC(C)(C)C[O]	C=CCC(C)(C)C[O-]	199
C=CC=CCC[NH]	C=CC=CCC[NH-]	89
[C]#CCCC(=O)OC(C)CS(C)(=O)=O	[C-]#CCCC(=O)OC(C)CS(C)(=O)=O	357
C#CC[CH]C(=O)OC(C)CS(C)(=O)=O	C#CC[CH-]C(=O)OC(C)CS(C)(=O)=O	235
C#CCCC(=O)OC(C)[CH]S(C)(=O)=O	C#CCCC(=O)OC(C)[CH-]S(C)(=O)=O	248
C#CCCC(=O)OC(C)CS([CH2])(=O)=O	C#CCCC(=O)OC(C)CS([CH2-])(=O)=O	238